# Computed bonds broken and formed (gas phase, 298.15 K, bond dissociation enthalpies in kcal/mol, machine-learned potential, ±0.5 kcal/mol)

Cc1cnccc1C1CC1 + chloromethane, CCl → ethane, CC + Clc1cnccc1C1CC1: ΔH 0.8 kcal/mol
  broken: C-C in Cc1cnccc1C1CC1 102.6, C-Cl in chloromethane, CCl 83.6
  formed: C-C in ethane, CC 90.0, C-Cl in Clc1cnccc1C1CC1 95.4

C#CC(=O)CC(=O)C(C)C + hydrogen fluoride, F → fluoroacetylene, C#CF + CC(C)C(=O)CC=O: ΔH 31.5 kcal/mol
  broken: C-C in C#CC(=O)CC(=O)C(C)C 114.5, F-H in hydrogen fluoride, F 136.3
  formed: C-F in fluoroacetylene, C#CF 129.6, C-H in CC(C)C(=O)CC=O 89.7